# Calculated electron affinities of radicals (isolated molecules, 298.15 K, ±1.9 kJ/mol)

radical	anion	electron affinity (kJ/mol)
[C]#CCC1CS1	[C-]#CCC1CS1	305.0
[O]B(O)C1=CC1	[O-]B(O)C1=CC1	314.7
CSCN=C[CH]C(C)=O	CSCN=C[CH-]C(C)=O	238.1
[CH2]C(=O)CC=NCSC	[CH2-]C(=O)CC=NCSC	209.0
C=CC1=N[N]C(C)=C1	C=Cc1cc(C)[n-]n1	259.5